# Bond dissociation enthalpies, calculated (gas phase, 298.15 K, some bonds left out, machine-learned potential, ±3 kJ/mol)

## COCCC(=O)ON=Cc1ccc([N+](=O)[O-])cc1

bond: radicals formed | bond dissociation enthalpy (kJ/mol)
C-H: COCCC(=O)ON=Cc1c[c]c([N+](=O)[O-])cc1 + [H] | 484
C-H: COCCC(=O)ON=Cc1[c]cc([N+](=O)[O-])cc1 + [H] | 476
C-C: [CH]=NOC(=O)CCOC + O=[N+]([O-])c1cc[c]cc1 | 469
C-H: COCCC(=O)ON=[C]c1ccc([N+](=O)[O-])cc1 + [H] | 432
C-H: [CH2]OCCC(=O)ON=Cc1ccc([N+](=O)[O-])cc1 + [H] | 404
C-H: CO[CH]CC(=O)ON=Cc1ccc([N+](=O)[O-])cc1 + [H] | 400
C-H: COC[CH]C(=O)ON=Cc1ccc([N+](=O)[O-])cc1 + [H] | 397
C-C: [CH2]COC + O=[C]ON=Cc1ccc([N+](=O)[O-])cc1 | 389
C-O: C[O] + [CH2]CC(=O)ON=Cc1ccc([N+](=O)[O-])cc1 | 359
C-O: [CH3] + [O]CCC(=O)ON=Cc1ccc([N+](=O)[O-])cc1 | 353
C-C: [CH2]OC + [CH2]C(=O)ON=Cc1ccc([N+](=O)[O-])cc1 | 347
C-N: COCCC(=O)ON=Cc1cc[c]cc1 + O=[N+][O-] | 305
C-O: COCC[C]=O + [O]N=Cc1ccc([N+](=O)[O-])cc1 | 302
N-O: COCCC([O])=O + [N]=Cc1ccc([N+](=O)[O-])cc1 | 219

## COc1ccc(C=NOC(=O)CC(F)(F)F)cc1

C-F: COc1ccc(C=NOC(=O)C[C](F)F)cc1 + [F] | 530
C-C: COc1cc[c]cc1 + [CH]=NOC(=O)CC(F)(F)F | 482
C-H: COc1c[c]c(C=NOC(=O)CC(F)(F)F)cc1 + [H] | 474
C-H: COc1[c]cc(C=NOC(=O)CC(F)(F)F)cc1 + [H] | 474
C-O: C[O] + O=C(CC(F)(F)F)ON=Cc1cc[c]cc1 | 432
C-H: COc1ccc(C=NOC(=O)[CH]C(F)(F)F)cc1 + [H] | 420
C-H: [CH2]Oc1ccc(C=NOC(=O)CC(F)(F)F)cc1 + [H] | 411
C-C: [CH2]C(=O)ON=Cc1ccc(OC)cc1 + F[C](F)F | 391
C-C: COc1ccc(C=NO[C]=O)cc1 + [CH2]C(F)(F)F | 378
C-O: COc1ccc(C=N[O])cc1 + O=[C]CC(F)(F)F | 303
C-O: [CH3] + [O]c1ccc(C=NOC(=O)CC(F)(F)F)cc1 | 272
N-O: COc1ccc(C=[N])cc1 + [O]C(=O)CC(F)(F)F | 227

## COc1ccc(CC(=O)ON=CC(F)(F)F)cc1

C-F: COc1ccc(CC(=O)ON=C[C](F)F)cc1 + [F] | 476
C-H: COc1c[c]c(CC(=O)ON=CC(F)(F)F)cc1 + [H] | 474
C-H: COc1[c]cc(CC(=O)ON=CC(F)(F)F)cc1 + [H] | 472
C-H: COc1ccc(CC(=O)ON=[C]C(F)(F)F)cc1 + [H] | 451
C-O: C[O] + O=C(Cc1cc[c]cc1)ON=CC(F)(F)F | 428
C-C: COc1cc[c]cc1 + [CH2]C(=O)ON=CC(F)(F)F | 418
C-C: [CH]=NOC(=O)Cc1ccc(OC)cc1 + F[C](F)F | 413
C-H: [CH2]Oc1ccc(CC(=O)ON=CC(F)(F)F)cc1 + [H] | 409
C-H: COc1ccc([CH]C(=O)ON=CC(F)(F)F)cc1 + [H] | 345
C-C: [CH2]c1ccc(OC)cc1 + O=[C]ON=CC(F)(F)F | 336
C-O: COc1ccc(C[C]=O)cc1 + [O]N=CC(F)(F)F | 302
C-O: [CH3] + [O]c1ccc(CC(=O)ON=CC(F)(F)F)cc1 | 273
N-O: COc1ccc(CC([O])=O)cc1 + [N]=CC(F)(F)F | 215

## COc1ccc(CC(=O)ON=CN)cc1

C-H: COc1c[c]c(CC(=O)ON=CN)cc1 + [H] | 473
C-H: COc1[c]cc(CC(=O)ON=CN)cc1 + [H] | 471
C-H: COc1ccc(CC(=O)ON=[C]N)cc1 + [H] | 456
C-N: [CH]=NOC(=O)Cc1ccc(OC)cc1 + [NH2] | 439
C-O: C[O] + NC=NOC(=O)Cc1cc[c]cc1 | 426
C-C: COc1cc[c]cc1 + [CH2]C(=O)ON=CN | 415
C-H: [CH2]Oc1ccc(CC(=O)ON=CN)cc1 + [H] | 408
N-H: COc1ccc(CC(=O)ON=C[NH])cc1 + [H] | 402
C-H: COc1ccc([CH]C(=O)ON=CN)cc1 + [H] | 349
C-O: COc1ccc(C[C]=O)cc1 + NC=N[O] | 335
C-C: [CH2]c1ccc(OC)cc1 + NC=NO[C]=O | 327
C-O: [CH3] + NC=NOC(=O)Cc1ccc([O])cc1 | 267
N-O: COc1ccc(CC([O])=O)cc1 + [N]=CN | 234

## CP(C)C=NOC(=O)CC(C)(C)C

C-H: [CH2]C(C)(C)CC(=O)ON=CP(C)C + [H] | 430
C-H: CP(C)[C]=NOC(=O)CC(C)(C)C + [H] | 413
C-H: [CH2]P(C)C=NOC(=O)CC(C)(C)C + [H] | 410
C-H: CP(C)C=NOC(=O)[CH]C(C)(C)C + [H] | 397
C-C: CP(C)C=NO[C]=O + [CH2]C(C)(C)C | 380
C-C: C[C](C)CC(=O)ON=CP(C)C + [CH3] | 364
C-C: [CH2]C(=O)ON=CP(C)C + C[C](C)C | 348
C-P: C[P]C + [CH]=NOC(=O)CC(C)(C)C | 331
C-P: [CH3] + C[P]C=NOC(=O)CC(C)(C)C | 296
C-O: CP(C)C=N[O] + CC(C)(C)C[C]=O | 293
N-O: CP(C)C=[N] + CC(C)(C)CC([O])=O | 197

## CP(C)C=NOC(=O)C[Si](C)(C)C

C-H: [CH2][Si](C)(C)CC(=O)ON=CP(C)C + [H] | 425
C-H: CP(C)[C]=NOC(=O)C[Si](C)(C)C + [H] | 411
C-H: [CH2]P(C)C=NOC(=O)C[Si](C)(C)C + [H] | 409
C-H: CP(C)C=NOC(=O)[CH][Si](C)(C)C + [H] | 405
C-Si: C[Si](C)CC(=O)ON=CP(C)C + [CH3] | 389
C-C: CP(C)C=NO[C]=O + [CH2][Si](C)(C)C | 384
C-Si: [CH2]C(=O)ON=CP(C)C + C[Si](C)C | 379
C-P: C[P]C + [CH]=NOC(=O)C[Si](C)(C)C | 331
C-P: [CH3] + C[P]C=NOC(=O)C[Si](C)(C)C | 296
C-O: CP(C)C=N[O] + C[Si](C)(C)C[C]=O | 295
N-O: CP(C)C=[N] + C[Si](C)(C)CC([O])=O | 196

## CP(C)C=NOC(=O)Cc1ccc([N+](=O)[O-])cc1

C-H: CP(C)C=NOC(=O)Cc1c[c]c([N+](=O)[O-])cc1 + [H] | 484
C-H: CP(C)C=NOC(=O)Cc1[c]cc([N+](=O)[O-])cc1 + [H] | 476
C-C: [CH2]C(=O)ON=CP(C)C + O=[N+]([O-])c1cc[c]cc1 | 418
C-H: [CH2]P(C)C=NOC(=O)Cc1ccc([N+](=O)[O-])cc1 + [H] | 411
C-H: CP(C)C=NOC(=O)[CH]c1ccc([N+](=O)[O-])cc1 + [H] | 363
C-P: C[P]C + [CH]=NOC(=O)Cc1ccc([N+](=O)[O-])cc1 | 337
C-C: CP(C)C=NO[C]=O + [CH2]c1ccc([N+](=O)[O-])cc1 | 324
C-O: CP(C)C=N[O] + O=[C]Cc1ccc([N+](=O)[O-])cc1 | 300
C-P: [CH3] + C[P]C=NOC(=O)Cc1ccc([N+](=O)[O-])cc1 | 300
N-O: CP(C)C=[N] + [O]C(=O)Cc1ccc([N+](=O)[O-])cc1 | 207

## CS(=O)(=O)C=NOC(=O)Cc1ccc(Cl)cc1

C-H: CS(=O)(=O)C=NOC(=O)Cc1c[c]c(Cl)cc1 + [H] | 480
C-H: CS(=O)(=O)C=NOC(=O)Cc1[c]cc(Cl)cc1 + [H] | 474
C-H: [CH2]S(=O)(=O)C=NOC(=O)Cc1ccc(Cl)cc1 + [H] | 440
C-H: CS(=O)(=O)[C]=NOC(=O)Cc1ccc(Cl)cc1 + [H] | 440
C-C: [CH2]C(=O)ON=CS(C)(=O)=O + Clc1cc[c]cc1 | 413
C-Cl: CS(=O)(=O)C=NOC(=O)Cc1cc[c]cc1 + [Cl] | 405
C-H: CS(=O)(=O)C=NOC(=O)[CH]c1ccc(Cl)cc1 + [H] | 349
C-C: CS(=O)(=O)C=NO[C]=O + [CH2]c1ccc(Cl)cc1 | 333
C-S: [CH3] + O=C(Cc1ccc(Cl)cc1)ON=C[S](=O)=O | 310
C-O: CS(=O)(=O)C=N[O] + O=[C]Cc1ccc(Cl)cc1 | 301
C-S: C[S](=O)=O + [CH]=NOC(=O)Cc1ccc(Cl)cc1 | 293
N-O: CS(=O)(=O)C=[N] + [O]C(=O)Cc1ccc(Cl)cc1 | 203